**Bonds broken and formed, calculated (isolated molecules, 298.15 K, bond dissociation enthalpies in kcal/mol, ±0.6 kcal/mol)**

CC(=O)c1nccc(CO)n1 + chlorine, ClCl -> CC(=O)c1nc(Cl)cc(CO)n1 + hydrogen chloride, Cl: ΔH -30.0 kcal/mol
  broken: C-H in CC(=O)c1nccc(CO)n1 107.9, Cl-Cl in chlorine, ClCl 57.8
  formed: C-Cl in CC(=O)c1nc(Cl)cc(CO)n1 92.7, H-Cl in hydrogen chloride, Cl 103.0

CC(=O)c1nccc(Cc2ccccc2)n1 + water, O -> CC(=O)c1nccc(CO)n1 + benzene, c1ccccc1: ΔH 13.8 kcal/mol
  broken: C-C in CC(=O)c1nccc(Cc2ccccc2)n1 93.5, O-H in water, O 118.6
  formed: C-O in CC(=O)c1nccc(CO)n1 85.7, C-H in benzene, c1ccccc1 112.6

CC(=O)c1nccc(F)n1 + hydrogen chloride, Cl -> CC(=O)c1nc(F)cc(Cl)n1 + hydrogen, [H][H]: ΔH 14.6 kcal/mol
  broken: C-H in CC(=O)c1nccc(F)n1 108.1, Cl-H in hydrogen chloride, Cl 103.0
  formed: C-Cl in CC(=O)c1nc(F)cc(Cl)n1 92.4, H-H in hydrogen, [H][H] 104.1

CC(=O)c1nccc(S(C)(=O)=O)n1 + hydrogen chloride, Cl -> chloromethane, CCl + CS(=O)(=O)c1ccnc(C=O)n1: ΔH 14.8 kcal/mol
  broken: C-C in CC(=O)c1nccc(S(C)(=O)=O)n1 87.6, Cl-H in hydrogen chloride, Cl 103.0
  formed: C-Cl in chloromethane, CCl 83.6, C-H in CS(=O)(=O)c1ccnc(C=O)n1 92.2

CC(C)(C)c1ccnc(-c2ccccc2)n1 + chloromethane, CCl -> methane, C + CC(C)(CCl)c1ccnc(-c2ccccc2)n1: ΔH -4.8 kcal/mol
  broken: H-C in CC(C)(C)c1ccnc(-c2ccccc2)n1 102.4, C-Cl in chloromethane, CCl 83.6
  formed: H-C in methane, C 104.7, C-Cl in CC(C)(CCl)c1ccnc(-c2ccccc2)n1 86.1